**Calculated electron affinities of radicals (gas phase, 298.15 K, machine-learned potential, ±2 kJ/mol)**

radical: anion, electron affinity (kJ/mol)
CN(C)c1ccc2c(c1)[N]C(C1CC1)=N2: CN(C)c1ccc2nc(C3CC3)[n-]c2c1, 249
C[C](N)C(=O)NCS(C)(=O)=O: C[C-](N)C(=O)NCS(C)(=O)=O, 144
CC(N)C(=O)[N]CS(C)(=O)=O: CC(N)C(=O)[N-]CS(C)(=O)=O, 359
CC(N)C(=O)N[CH]S(C)(=O)=O: CC(N)C(=O)N[CH-]S(C)(=O)=O, 193
[CH2]S(=O)(=O)CNC(=O)C(C)N: [CH2-]S(=O)(=O)CNC(=O)C(C)N, 243
[CH2]C(=O)c1cc(Br)cc(CN)c1: [CH2-]C(=O)c1cc(Br)cc(CN)c1, 227
CC(=O)c1cc(Br)cc(C[NH])c1: CC(=O)c1cc(Br)cc(C[NH-])c1, 144
[CH2]C(=O)c1cnc(CC)nc1: [CH2-]C(=O)c1cnc(CC)nc1, 234
CCOC(=O)[CH]Cc1ccccc1: CCOC(=O)[CH-]Cc1ccccc1, 174
O=C[CH]C(=O)OCCc1ccccc1: O=C[CH-]C(=O)OCCc1ccccc1, 288
[C]#CC1COCC(Cl)C1: [C-]#CC1COCC(Cl)C1, 316